Electron affinities of radicals (calculated, gas phase, 298.15 K, ±1.8 kJ/mol)

radical	anion	electron affinity (kJ/mol)
[CH2]C(=O)OCC=C	C=CCOC([CH2-])=O	175